# Computed conformers of CS[C@@H]1Nc2ccnc(N)c2CC[C@H]1NC(C)=O (gas phase, atoms numbered as in the SMILES, hydrogens last, from a machine-learned potential, ±0.004 eV)

conformer: shape, energy above the lowest (eV)
- 1: C1-S2-C3-N4 -62°; N8-C9-N10-H26 -146°; C13-C14-N15-C16 -80°; C14-N15-C16-C17 176°, 0.000
- 2: C1-S2-C3-N4 -56°; N8-C9-N10-H26 -15°; C13-C14-N15-C16 -166°; C14-N15-C16-C17 -177°, 0.037
- 3: C1-S2-C3-N4 -149°; N8-C9-N10-H26 -144°; C13-C14-N15-C16 -153°; C14-N15-C16-C17 -174°, 0.055
- 4: C1-S2-C3-N4 73°; N8-C9-N10-H26 -149°; C13-C14-N15-C16 -99°; C14-N15-C16-C17 -173°, 0.082
- 5: C1-S2-C3-N4 -82°; N8-C9-N10-H26 15°; C13-C14-N15-C16 79°; C14-N15-C16-C17 174°, 0.092